**Enthalpies of isomers of C6H12NO2P, computed (gas phase, 298.15 K, machine-learned potential, ±0.8 kJ/mol)**

| isomer | ΔH relative to the lowest isomer listed (kJ/mol) |
| --- | --- |
| CO[C@@H]1NC(=O)[C@H]1P(C)C | 0.3 |
| CO[C@@H]1NC(=O)[C@@H]1P(C)C | 0.0 |